Bond lengths and angles, computed (gas phase, atoms numbered as in the SMILES, hydrogens last)

O=C(O)N1CO[C@H](O)C[C@@H](CSc2ncnc3ccccc23)C1:

bond,length (Å)
O1=C2,1.213
C2-O3,1.357
C2-N4,1.351
N4-C5,1.465
C5-O6,1.404
O6-C7,1.418
C7-O8,1.400
C7-C9,1.518
C9-C10,1.528
C10-C11,1.525
C11-S12,1.805
S12-C13,1.754
C13:N14,1.312
N14:C15,1.361
C15:N16,1.305
N16:C17,1.367
C17:C18,1.412
C18:C19,1.372
C19:C20,1.412
C20:C21,1.373
C21:C22,1.412
C10-C23,1.542
C23-N4,1.451
C22:C13,1.429
C22:C17,1.411

angle,value (degrees)
O1-C2-O3,122.5
O1-C2-N4,125.1
O3-C2-N4,112.4
C2-N4-C5,117.0
C2-N4-C23,123.1
C5-N4-C23,117.4
N4-C5-O6,110.3
C5-O6-C7,115.8
O6-C7-O8,111.4
O6-C7-C9,114.2
O8-C7-C9,106.5
C7-C9-C10,115.5
C9-C10-C11,113.9
C9-C10-C23,112.3

O=C(O)N1CS[C@H]2[C@@H]1NCCC[C@@H]2[N+](=O)[O-]:

bond,length (Å)
O1=C2,1.214
C2-O3,1.352
C2-N4,1.353
N4-C5,1.451
C5-S6,1.812
S6-C7,1.813
C7-C8,1.537
C8-N9,1.437
N9-C10,1.461
C10-C11,1.525
C11-C12,1.527
C12-C13,1.530
C13-N14,1.506
N14=O15,1.221
N14-O16,1.219
C8-N4,1.484
C13-C7,1.528

angle,value (degrees)
O1-C2-O3,122.8
O1-C2-N4,124.8
O3-C2-N4,112.4
C2-N4-C5,123.0
C2-N4-C8,117.1
C5-N4-C8,116.0
N4-C5-S6,104.8
C5-S6-C7,89.5
S6-C7-C8,104.4
S6-C7-C13,111.5
C8-C7-C13,116.1
C7-C8-N9,114.9
C7-C8-N4,105.6
N9-C8-N4,114.7